**Calculated geometry (gas phase, Å, at the energy minimum)**

41
C14H19N5OS2
C -1.42 -2.20 -1.46
H 0.17 -2.99 -0.27
C 1.69 -0.63 3.69
C -0.15 -1.00 0.44
O 0.67 -0.12 -3.80
H 0.53 -0.77 -4.50
N 1.50 1.62 4.54
H -1.33 -2.76 0.62
H -1.00 0.87 -1.20
H 1.07 -2.14 1.71
H -0.33 1.26 1.73
N -1.55 3.67 -0.03
H -1.32 0.02 -3.29
S 0.15 3.57 3.49
H 0.47 -2.24 -2.46
H 2.10 -1.62 3.81
C -0.41 4.06 -0.53
C -0.53 -1.84 -2.65
H -1.03 -0.38 0.68
H -0.91 -3.39 -3.94
C -0.29 3.73 1.80
H -1.88 -3.17 -1.66
C 1.96 0.36 4.62
N 0.52 -1.29 1.69
H 2.59 0.14 5.47
H 1.51 -0.85 -0.95
C 0.85 -0.33 2.60
N -1.48 3.49 1.32
H -0.28 4.25 -1.59
C 0.72 1.88 3.50
C -0.38 -0.34 -2.87
H -2.25 -1.49 -1.38
C 0.73 -0.20 -0.53
C -0.67 -2.31 -0.13
N -0.95 -2.38 -3.94
C 0.35 0.97 2.52
H -1.92 -2.13 -4.12
S 0.85 4.22 0.61
C -0.07 0.49 -1.63
H 0.47 1.37 -1.98
H 1.25 0.56 0.06
SMILES: N[C@@H]1CC[C@@H](Nc2ccnc(Sc3nncs3)c2)CC[C@H]1O

21
C7H13N
H 1.31 2.22 -1.73
H 1.42 -0.67 1.42
H 0.39 3.25 -0.90
H -2.31 -0.53 0.16
H -0.35 -2.44 1.50
C -0.70 -1.42 1.31
C 1.26 1.82 0.26
C 0.47 -0.47 -0.62
H -2.27 -2.28 0.04
H 1.39 -0.49 -1.18
H -0.38 -2.25 -1.45
H 2.24 1.34 0.31
C -1.64 -1.40 0.10
H -0.82 1.12 0.25
C 0.48 -0.57 0.89
H 1.16 2.41 1.18
C -0.72 -1.26 -1.13
H -1.18 -1.06 2.22
H -1.22 -0.79 -1.97
C 0.20 0.75 0.22
N 1.26 2.74 -0.87
SMILES: NC[C@@H]1[C@H]2CCC[C@@H]12

21
C7H13N
C 0.31 0.25 1.16
H -1.18 -2.17 -0.89
H 3.01 0.06 1.46
H 1.21 0.91 -0.68
H 2.55 -0.88 0.23
C -1.56 0.87 -0.56
H -0.07 0.35 -2.06
C 1.46 0.83 0.38
H 0.50 -1.71 -1.08
C -0.47 -1.35 -0.75
H 0.50 0.25 2.23
H -1.82 0.63 1.65
H -2.65 0.83 -0.63
H -1.26 1.91 -0.76
N 2.71 0.08 0.49
H -0.70 -1.71 1.44
C -0.92 -0.11 -1.56
H -1.62 -0.39 -2.34
C -1.15 0.41 0.83
H 1.65 1.85 0.73
C -0.49 -0.94 0.71
SMILES: NC[C@H]1[C@H]2CCC[C@@H]12

31
C15H14O2
H -2.21 -3.26 -0.62
H 0.51 1.79 0.55
O -0.32 -0.60 1.48
H -3.83 -1.48 -0.14
C -0.65 1.65 -2.90
H -1.27 1.20 1.90
C 2.56 1.66 1.20
O -1.71 0.84 -2.62
C -1.82 -2.26 -0.53
C 0.51 1.07 -2.48
H 0.79 -0.93 -1.48
C -2.20 -1.28 -1.59
C -1.38 0.27 1.35
C 0.14 -0.19 -1.91
C 3.19 -0.37 2.31
H 1.61 -1.81 2.59
C 1.26 1.20 1.07
C 3.53 0.89 1.81
H -2.88 -1.61 -2.36
H -3.25 0.75 0.72
H -0.88 2.58 -3.39
H 4.55 1.25 1.91
H 3.94 -0.98 2.80
C -1.21 -0.28 -2.02
C 1.89 -0.84 2.20
H 1.50 1.48 -2.58
H -0.83 -2.19 -0.12
H 2.82 2.63 0.79
C 0.93 -0.05 1.58
C -2.80 -1.17 -0.19
C -2.48 -0.01 0.66
SMILES: C(=C/[C@@H]1C[C@@H]1c1ccco1)/Oc1ccccc1

31
C15H14O2
C -0.94 -1.10 -4.38
H -2.57 1.32 -0.08
C -1.29 0.35 1.21
C -0.79 2.03 -2.13
H 2.06 -0.49 6.16
H -1.95 -1.44 -4.53
C -1.28 0.66 -2.52
O -0.10 -0.31 1.40
C 0.74 0.60 4.86
C 1.28 -1.36 2.98
H -1.53 2.79 -1.95
H 0.13 2.36 -2.59
O 0.80 0.03 -3.56
H 1.47 -2.12 2.23
C 0.25 -1.54 -5.05
H 0.33 -2.28 -5.82
H 0.54 1.37 5.59
C 1.27 -0.83 -4.52
C -0.55 -0.15 -3.49
H -1.97 0.35 2.05
C 1.60 -0.44 5.18
C 1.87 -1.42 4.23
C 0.42 -0.32 2.67
H -0.49 1.51 3.35
C -1.59 0.88 0.02
H -2.35 0.51 -2.55
H 2.54 -2.24 4.47
C 0.15 0.68 3.61
H 0.30 0.49 -0.98
C -0.69 0.90 -1.14
H 2.33 -0.80 -4.69
SMILES: C(=C/[C@@H]1C[C@H]1c1ccco1)/Oc1ccccc1

31
C15H14O2
C -1.81 0.27 -0.46
H 0.13 -0.60 -0.42
C -0.69 -4.28 -0.65
C -1.35 2.54 -1.63
H 2.86 3.64 2.06
H 1.56 -3.70 2.43
O 1.55 2.73 0.74
C 2.13 3.83 1.30
H -1.33 -4.41 -1.51
C 0.93 -3.87 1.56
H -1.69 3.56 -1.56
C 0.67 3.19 -0.21
H -2.87 0.04 -0.49
O -1.36 -2.03 -0.65
H -1.56 2.05 -2.57
C -0.94 -0.73 -0.48
C 0.20 -2.80 1.04
C 0.85 -5.13 0.99
H 0.52 1.41 -1.42
C 1.64 4.96 0.74
C -0.08 2.16 -0.93
C -0.60 -3.01 -0.08
H -1.75 2.22 0.50
C -1.41 1.69 -0.39
H 0.11 5.16 -0.90
C 0.69 4.54 -0.24
H 1.42 -5.95 1.41
H 1.93 5.97 0.99
C 0.03 -5.33 -0.11
H 0.25 -1.83 1.50
H -0.04 -6.31 -0.56
SMILES: C(=C\[C@@H]1C[C@H]1c1ccco1)/Oc1ccccc1